Reaction thermochemistry, computed (isolated molecules, 298.15 K, ±0.4 to 0.8 kcal/mol):

reaction: type; ΔH (kcal/mol); Gibbs energy of reaction (kcal/mol)
OB(O)C=CBr + 1,3-butadiene, C=CC=C → OB(O)C1CC=CCC1Br: Diels-Alder reaction with 1,3-butadiene; -39.3; -24.3
OB(O)C=CBr + hydrogen, [H][H] → OB(O)CCBr: hydrogenation of the C=C bond; -29.0; -20.4
OB(O)C=CBr + hydrogen bromide, Br → OB(O)CC(Br)Br: addition of hydrogen bromide to the C=C bond; -12.7; -2.1
OB(O)C=CBr + hydrogen chloride, Cl → OB(O)C=CCl + hydrogen bromide, Br: exchange of bromine for chlorine; 0.9; 0.8
OCCC=CBr + 1,3-butadiene, C=CC=C → OCCC1CC=CCC1Br: Diels-Alder reaction with 1,3-butadiene; -42.6; -27.2
OCCC=CBr + methane, C → C=CBr + 1-propanol, CCCO: exchange of groups with methane; 5.9; 4.0
OCCC=CBr + hydrogen chloride, Cl → OCCC=CCl + hydrogen bromide, Br: exchange of bromine for chlorine; 1.2; 1.2
OCCC=CBr + water, O → OCCC(O)CBr: addition of water to the C=C bond; -14.6; -2.6
[SiH3]C=CBr + water, O → OC([SiH3])CBr: addition of water to the C=C bond; -7.1; 4.1
[SiH3]C=CBr + 1,3-butadiene, C=CC=C → [SiH3]C1CC=CCC1Br: Diels-Alder reaction with 1,3-butadiene; -39.5; -24.6
[SiH3]C=CBr + hydrogen bromide, Br → [SiH3]CC(Br)Br: addition of hydrogen bromide to the C=C bond; -13.8; -3.1
[SiH3]C=CBr + hydrogen chloride, Cl → [SiH3]C=CCl + hydrogen bromide, Br: exchange of bromine for chlorine; 1.1; 1.1
CC(=O)OC=CC#N + water, O → CC(=O)OC(O)CC#N: addition of water to the C=C bond; -17.5; -5.9
CC(=O)OC=CC#N + methane, C → ethane, CC + N#CC=COC=O: exchange of groups with methane; 11.4; 11.1
CC(=O)OC=CC#N + water, O → acetic acid, CC(=O)O + N#CC=CO: hydrolysis of the C(=O)-O bond; -3.2; -4.2
CC(=O)OC=CC#N + hydrogen bromide, Br → CC(=O)OCC(Br)C#N: addition of hydrogen bromide to the C=C bond; -10.0; 0.8
CC(C)(C)C=CC#N + water, O → CC(C)(C)CC(O)C#N: addition of water to the C=C bond; -3.5; 7.9
CC(C)(C)C=CC#N + methane, C → isobutane, CC(C)C + CC=CC#N: exchange of groups with methane; 4.0; 2.1
CC(C)(C)C=CC#N + bromine, BrBr → CC(C)(C)C(Br)C(Br)C#N: addition of bromine to the C=C bond; -17.5; -5.6
CC(C)(C)C=CC#N + hydrogen bromide, Br → CC(C)(C)CC(Br)C#N: addition of hydrogen bromide to the C=C bond; -9.0; 2.0
COCC=CC#N + hydrogen bromide, Br → COCCC(Br)C#N: addition of hydrogen bromide to the C=C bond; -12.4; -1.6
COCC=CC#N + methane, C → C=CCOC + acetonitrile, CC#N: exchange of groups with methane; 4.6; 3.5
COCC=CC#N + water, O → COCCC(O)C#N: addition of water to the C=C bond; -9.1; 2.8
COCC=CC#N + methane, C → hydrogen cyanide, C#N + CC=CCOC: exchange of groups with methane; 10.1; 9.5
COc1ccc(C=CC#N)cc1 + nitric acid, O[N+](=O)[O-] → COc1ccc(C=CC#N)cc1[N+](=O)[O-] + water, O: nitration of the aromatic ring with nitric acid; -23.5; -21.6
COc1ccc(C=CC#N)cc1 + nitric acid, O[N+](=O)[O-] → COc1ccc(C=CC#N)c([N+](=O)[O-])c1 + water, O: nitration of the aromatic ring with nitric acid; -25.7; -23.6
COc1ccc(C=CC#N)cc1 + chlorine, ClCl → N#CC=Cc1ccc(OCCl)cc1 + hydrogen chloride, Cl: chlorination of a saturated carbon; -29.4; -28.8
COc1ccc(C=CC#N)cc1 + hydrogen, [H][H] → COc1ccc(CCC#N)cc1: hydrogenation of the C=C bond; -25.2; -16.3
CS(=O)C=CC#N + water, O → CS(=O)C(O)CC#N: addition of water to the C=C bond; -14.1; -2.6
CS(=O)C=CC#N + hydrogen bromide, Br → CS(=O)C(Br)CC#N: addition of hydrogen bromide to the C=C bond; -15.1; -4.5
CS(=O)C=CC#N + hydrogen chloride, Cl → CS(=O)C(Cl)CC#N: addition of hydrogen chloride to the C=C bond; -12.9; -2.5
CS(=O)C=CC#N + hydrogen chloride, Cl → CS(=O)CC(Cl)C#N: addition of hydrogen chloride to the C=C bond; -9.1; 1.4